Calculated vibrations of O=C(OCCCO)c1c(CO)cncc1CO[C@@H]1S[C@H]1Cl, C13H16ClNO5S (gas phase, harmonic):

Harmonic vibrations (cm^-1): 12, 26, 34, 36, 46, 48, 77, 92, 123, 128, 135, 152, 166, 185, 195, 229, 246, 271, 285, 289, 311, 331, 369, 380, 394, 421, 453, 482, 497, 526, 550, 603, 632, 650, 674, 688, 737, 762, 779, 800, 822, 856, 887, 921, 946, 964, 977, 982, 993, 1014, 1038, 1043, 1073, 1082, 1085, 1102, 1121, 1130, 1140, 1180, 1205, 1212, 1224, 1254, 1270, 1281, 1288, 1297, 1314, 1323, 1336, 1357, 1377, 1385, 1394, 1419, 1430, 1435, 1442, 1461, 1492, 1505, 1508, 1515, 1518, 1519, 1618, 1633, 1780, 3017, 3031, 3034, 3040, 3084, 3087, 3090, 3102, 3109, 3142, 3161, 3165, 3168, 3195, 3804, 3845
Zero-point energy: 7.813 eV
Entropy at 298.15 K (vibrations below 60 cm^-1 counted as 60): 647.2 J/(mol K)
Rotational constants (GHz): 0.258, 0.208, 0.123